Computed vibrations (isolated molecules, harmonic):

**C[Si](C)(C)N1CC[C@]2(Nc3ccc[nH]3)[C@H](OC(F)(F)F)OC[C@H]12, C14H22F3N3O2Si**

Frequencies (harmonic, cm-1): 16, 18, 22, 27, 40, 59, 78, 84, 113, 139, 150, 165, 172, 175, 180, 186, 198, 203, 228, 245, 255, 268, 300, 312, 367, 406, 415, 457, 468, 480, 489, 536, 580, 606, 630, 633, 636, 652, 672, 676, 688, 690, 698, 712, 719, 726, 758, 770, 776, 796, 817, 857, 859, 867, 869, 875, 894, 902, 937, 968, 975, 979, 990, 1022, 1028, 1048, 1082, 1096, 1104, 1116, 1140, 1148, 1165, 1187, 1204, 1219, 1246, 1262, 1268, 1278, 1284, 1288, 1290, 1293, 1297, 1303, 1308, 1326, 1347, 1359, 1378, 1405, 1426, 1432, 1444, 1457, 1459, 1462, 1470, 1470, 1478, 1481, 1502, 1518, 1528, 1530, 1615, 3009, 3020, 3027, 3028, 3045, 3061, 3066, 3093, 3102, 3103, 3107, 3109, 3114, 3117, 3131, 3133, 3139, 3241, 3258, 3278, 3541, 3688
Zero-point energy: 9.834 eV
Entropy at 298.15 K (vibrations below 60 cm^-1 counted as 60): 682.3 J/(mol K)
Rotational constants (GHz): 0.322, 0.172, 0.134

**C[Si](C)(C)N1CC[C@]2(Nc3ccc[nH]3)[C@@H](OC(F)(F)F)OC[C@@H]12, C14H22F3N3O2Si**

Frequencies (harmonic, cm-1): 20, 25, 28, 40, 50, 63, 80, 100, 115, 142, 147, 151, 160, 164, 166, 185, 190, 205, 223, 229, 254, 266, 314, 332, 337, 396, 420, 431, 448, 515, 525, 548, 568, 597, 629, 635, 636, 662, 670, 672, 688, 691, 701, 709, 724, 747, 761, 773, 786, 805, 813, 850, 862, 864, 865, 896, 897, 904, 928, 944, 958, 974, 1001, 1019, 1043, 1047, 1055, 1084, 1110, 1126, 1141, 1154, 1172, 1192, 1209, 1219, 1228, 1247, 1270, 1275, 1288, 1289, 1292, 1297, 1301, 1312, 1316, 1339, 1360, 1369, 1378, 1423, 1428, 1440, 1457, 1458, 1459, 1460, 1469, 1470, 1477, 1492, 1515, 1523, 1526, 1552, 1622, 2929, 3013, 3022, 3029, 3030, 3063, 3068, 3073, 3081, 3103, 3105, 3110, 3112, 3115, 3119, 3126, 3134, 3237, 3254, 3278, 3509, 3677
Zero-point energy: 9.830 eV
Entropy at 298.15 K (vibrations below 60 cm^-1 counted as 60): 683.1 J/(mol K)
Rotational constants (GHz): 0.356, 0.166, 0.127

**NC(=O)C1=CCC[C@H]1CC(=O)O, C8H11NO3**

Frequencies (harmonic, cm-1): 46, 80, 97, 128, 168, 187, 189, 272, 288, 315, 399, 417, 476, 588, 604, 638, 658, 692, 741, 786, 795, 833, 838, 875, 902, 924, 953, 987, 1018, 1067, 1085, 1103, 1128, 1177, 1190, 1246, 1277, 1284, 1292, 1323, 1340, 1361, 1385, 1424, 1433, 1484, 1495, 1503, 1621, 1669, 1718, 1820, 3044, 3050, 3068, 3077, 3092, 3126, 3134, 3189, 3531, 3605, 3749
Zero-point energy: 5.145 eV
Entropy at 298.15 K (vibrations below 60 cm^-1 counted as 60): 438.8 J/(mol K)
Rotational constants (GHz): 1.286, 0.896, 0.661